Bonds broken and formed, computed (gas phase, 298.15 K, bond dissociation enthalpies in kcal/mol, ±0.5 kcal/mol)

Cc1coc(O)n1 + chloromethane (CCl) → methane (C) + Oc1nc(CCl)co1
Broken: H-C in Cc1coc(O)n1 90.2, C-Cl in chloromethane (CCl) 83.6
Formed: H-C in methane (C) 104.7, C-Cl in Oc1nc(CCl)co1 70.5
ΔH = 173.8 - 175.2 = -1.4 kcal/mol

Cc1coc([N+](=O)[O-])n1 + chlorine (ClCl) → O=[N+]([O-])c1nc(Cl)co1 + chloromethane (CCl)
Broken: C-C in Cc1coc([N+](=O)[O-])n1 113.4, Cl-Cl in chlorine (ClCl) 57.8
Formed: C-Cl in O=[N+]([O-])c1nc(Cl)co1 99.8, C-Cl in chloromethane (CCl) 83.6
ΔH = 171.2 - 183.4 = -12.2 kcal/mol